A distorted molecule, computed positions (Å) and forces (kJ/mol/Å, ±0.9). Atoms in the order of the SMILES, hydrogens last

# O=C[C@@H]1CC[C@H]1C=O

Energy above the relaxed shape: 103.9 kJ/mol

| atom | x (Å) | y (Å) | z (Å) | Fx (kJ/mol/Å) | Fy (kJ/mol/Å) | Fz (kJ/mol/Å) |
| --- | --- | --- | --- | --- | --- | --- |
| O1 | 0.864 | 1.057 | 2.582 | 102.4 | 88.5 | -1.3 |
| C2 | 0.162 | 0.266 | 2.036 | -154.5 | -143.5 | 35.7 |
| C3 | 0.317 | -0.331 | 0.665 | -45.2 | 137.2 | 202.6 |
| C4 | 1.404 | 0.270 | -0.133 | 347.7 | -70.5 | 33.5 |
| C5 | 0.539 | 0.378 | -1.304 | -225.7 | -155.8 | -138.6 |
| C6 | -0.723 | 0.119 | -0.322 | 313.3 | 699.1 | 48.6 |
| C7 | -1.738 | -0.675 | -0.715 | -478.8 | -312.8 | -192.4 |
| O8 | -2.020 | -1.756 | -0.229 | 30.3 | -10.8 | 16.7 |
| H9 | -0.721 | -0.119 | 2.588 | -7.8 | 2.0 | -13.7 |
| H10 | 0.196 | -1.372 | 0.731 | 47.3 | -150.6 | 15.4 |
| H11 | 2.285 | -0.405 | -0.265 | -42.7 | 71.4 | 7.0 |
| H12 | 1.764 | 1.224 | 0.279 | -29.5 | -33.1 | -6.7 |
| H13 | 0.504 | -0.515 | -1.912 | 64.1 | -51.3 | -15.7 |
| H14 | 0.587 | 1.151 | -2.025 | -19.5 | 126.5 | -15.7 |
| H15 | -1.119 | 1.224 | -0.138 | 46.0 | -208.8 | 2.3 |
| H16 | -2.415 | -0.322 | -1.536 | 52.6 | 12.7 | 22.3 |